## Reaction enthalpies from bond strengths (computed, gas phase, 298.15 K, bond dissociation enthalpies in kJ/mol, from a machine-learned potential, ±2 kJ/mol)

O=S(=O)(NCF)c1cccc(S)c1 + ammonia, N → NS(=O)(=O)c1cccc(S)c1 + NCF; broken S-N in O=S(=O)(NCF)c1cccc(S)c1 309, N-H in ammonia, N 449; formed S-N in NS(=O)(=O)c1cccc(S)c1 320, N-H in NCF 435; ΔH 758 - 755 = 3 kJ/mol